A relaxed molecule: calculated positions (pm); atoms in the order of the SMILES, hydrogens last

CN(COc1ccccc1)C(=O)CF

| atom | x (pm) | y (pm) | z (pm) |
| --- | --- | --- | --- |
| C1 | 184.5 | -163.7 | -44.6 |
| N2 | 61.3 | -154.0 | 32.2 |
| C3 | 69.1 | -76.8 | 154.1 |
| O4 | 110.1 | 55.8 | 130.1 |
| C5 | 21.9 | 141.8 | 69.5 |
| C6 | -111.5 | 112.4 | 43.5 |
| C7 | -191.4 | 210.0 | -16.1 |
| C8 | -139.9 | 334.3 | -49.7 |
| C9 | -5.9 | 361.9 | -23.4 |
| C10 | 75.0 | 266.2 | 35.8 |
| C11 | -53.9 | -219.2 | 1.5 |
| O12 | -157.4 | -207.2 | 65.2 |
| C13 | -53.1 | -309.2 | -121.0 |
| F14 | 53.1 | -398.1 | -118.9 |
| H15 | 235.1 | -67.7 | -38.4 |
| H16 | 163.6 | -184.7 | -148.8 |
| H17 | 249.6 | -241.9 | -5.6 |
| H18 | -27.3 | -82.5 | 203.9 |
| H19 | 147.4 | -117.4 | 217.8 |
| H20 | -154.2 | 16.3 | 68.2 |
| H21 | -295.2 | 187.2 | -36.0 |
| H22 | -202.9 | 408.9 | -95.8 |
| H23 | 35.8 | 458.3 | -49.0 |
| H24 | 179.0 | 285.8 | 57.3 |
| H25 | -145.8 | -365.7 | -119.5 |
| H26 | -46.7 | -250.1 | -212.5 |